Calculated bonds broken and formed (isolated molecules, 298.15 K, bond dissociation enthalpies in kJ/mol, machine-learned potential, ±2 kJ/mol)

CCCC=CSC + N (ammonia) -> CSC=CN + CCC (propane)
Broken: C-C in CCCC=CSC 424.1, N-H in N (ammonia) 448.6
Formed: C-N in CSC=CN 437.3, C-H in CCC (propane) 424.1
ΔH = 872.7 - 861.4 = 11.3 kJ/mol

CCCC=Cc1ccccc1 + OO (hydrogen peroxide) -> CC(O)CC=Cc1ccccc1 + O (water)
Broken: C-H in CCCC=Cc1ccccc1 413.9, O-O in OO (hydrogen peroxide) 209.5
Formed: C-O in CC(O)CC=Cc1ccccc1 406.6, H-O in O (water) 496.4
ΔH = 623.4 - 903.0 = -279.6 kJ/mol

CN(C)C=CCC(F)(F)F + C (methane) -> CC=CCC(F)(F)F + CNC (dimethylamine)
Broken: C-N in CN(C)C=CCC(F)(F)F 405.2, C-H in C (methane) 438.0
Formed: C-C in CC=CCC(F)(F)F 429.1, N-H in CNC (dimethylamine) 392.6
ΔH = 843.2 - 821.7 = 21.5 kJ/mol

CN(C)C=CCCCl + BrBr (bromine) -> CN(C)C=CCBr + ClCBr
Broken: C-C in CN(C)C=CCCCl 304.5, Br-Br in BrBr (bromine) 192.5
Formed: C-Br in CN(C)C=CCBr 235.0, C-Br in ClCBr 270.5
ΔH = 497.0 - 505.5 = -8.5 kJ/mol

CN(C)CC=CC1CC1 + OO (hydrogen peroxide) -> CN(C)CC=CO + OC1CC1 (hydroxycyclopropane)
Broken: C-C in CN(C)CC=CC1CC1 461.2, O-O in OO (hydrogen peroxide) 209.5
Formed: C-O in CN(C)CC=CO 479.6, C-O in OC1CC1 (hydroxycyclopropane) 429.6
ΔH = 670.7 - 909.2 = -238.5 kJ/mol